Bond dissociation enthalpy by substituent, calculated (isolated molecules, 298.15 K, from a machine-learned potential, ±0.6 kcal/mol)

substituent	molecule	product	bond dissociation enthalpy (kcal/mol)
amino	NCNS(=O)(=O)c1cccc(-c2ccccc2)c1	NCN[S](=O)=O + [c]1cccc(-c2ccccc2)c1	83.7
methyl	CCNS(=O)(=O)c1cccc(-c2ccccc2)c1	CCN[S](=O)=O + [c]1cccc(-c2ccccc2)c1	85.1
H	CNS(=O)(=O)c1cccc(-c2ccccc2)c1	CN[S](=O)=O + [c]1cccc(-c2ccccc2)c1	85.3
mercapto	O=S(=O)(NCS)c1cccc(-c2ccccc2)c1	O=[S](=O)NCS + [c]1cccc(-c2ccccc2)c1	85.8
fluoro	O=S(=O)(NCF)c1cccc(-c2ccccc2)c1	O=[S](=O)NCF + [c]1cccc(-c2ccccc2)c1	86.3
bromo	O=S(=O)(NCBr)c1cccc(-c2ccccc2)c1	O=[S](=O)NCBr + [c]1cccc(-c2ccccc2)c1	86.3
chloro	O=S(=O)(NCCl)c1cccc(-c2ccccc2)c1	O=[S](=O)NCCl + [c]1cccc(-c2ccccc2)c1	86.4
hydroxy	O=S(=O)(NCO)c1cccc(-c2ccccc2)c1	O=[S](=O)NCO + [c]1cccc(-c2ccccc2)c1	87.3